**Computed reaction enthalpies from bond strengths (gas phase, 298.15 K, bond dissociation enthalpies in kJ/mol, ±1.7 kJ/mol)**

C#CC#C + Cl → C#CCl + C#C: ΔH 91.3 kJ/mol
  broken: C-C in C#CC#C 676.0, Cl-H in Cl 431.1
  formed: C-Cl in C#CCl 458.6, C-H in C#C 557.2